**Interaction energies of CC(=N)P(C)C and ethylene oxide, C1CO1, P···O (computed, gas phase, molecules kept rigid in the shapes that they have in contact, zero with the same shapes far apart, machine-learned potential, ±0.004 eV)**

distance (Å): interaction energy (eV)
2.95: -0.161
3.15: -0.256
3.35: -0.278
3.55: -0.265
3.75: -0.237
4.05: -0.190
4.35: -0.147
4.85: -0.095
5.35: -0.061
6.35: -0.027
7.35: -0.015
9.35: -0.006